## Bond strengths, computed (gas phase, 298.15 K, some bonds left out, from a machine-learned potential, ±2 kJ/mol)

### CC#CCCO[N+](=O)[O-]

| bond | radicals formed | bond dissociation enthalpy (kJ/mol) |
| --- | --- | --- |
| C-C | methyl radical, [CH3] + [C]#CCCO[N+](=O)[O-] | 528 |
| C-C | [C]#CC + [CH2]CO[N+](=O)[O-] | 521 |
| C-H | [CH2]C#CCCO[N+](=O)[O-] + hydrogen atom, [H] | 382 |
| C-H | CC#C[CH]CO[N+](=O)[O-] + hydrogen atom, [H] | 373 |
| C-O | [CH2]CC#CC + [O][N+](=O)[O-] | 350 |
| C-C | [CH2]C#CC + [CH2]O[N+](=O)[O-] | 329 |
| N-O | CC#CCC[O] + O=[N+][O-] | 171 |

### CC(CCO)O[N+](=O)[O-]

| bond | radicals formed | bond dissociation enthalpy (kJ/mol) |
| --- | --- | --- |
| O-H | CC(CC[O])O[N+](=O)[O-] + hydrogen atom, [H] | 441 |
| C-H | [CH2]C(CCO)O[N+](=O)[O-] + hydrogen atom, [H] | 430 |
| C-H | CC([CH]CO)O[N+](=O)[O-] + hydrogen atom, [H] | 417 |
| C-H | CC(C[CH]O)O[N+](=O)[O-] + hydrogen atom, [H] | 401 |
| C-O | [CH2]CC(C)O[N+](=O)[O-] + hydroxyl radical, [OH] | 398 |
| C-C | [CH2]C(C)O[N+](=O)[O-] + [CH2]O | 368 |
| C-O | C[CH]CCO + [O][N+](=O)[O-] | 356 |
| N-O | CC([O])CCO + O=[N+][O-] | 174 |

### CC(CO)O[N+](=O)[O-]

| bond | radicals formed | bond dissociation enthalpy (kJ/mol) |
| --- | --- | --- |
| O-H | CC(C[O])O[N+](=O)[O-] + hydrogen atom, [H] | 447 |
| C-H | [CH2]C(CO)O[N+](=O)[O-] + hydrogen atom, [H] | 430 |
| C-H | CC([CH]O)O[N+](=O)[O-] + hydrogen atom, [H] | 399 |
| C-O | [CH2]C(C)O[N+](=O)[O-] + hydroxyl radical, [OH] | 399 |
| C-C | methyl radical, [CH3] + O=[N+]([O-])O[CH]CO | 384 |
| C-O | C[CH]CO + [O][N+](=O)[O-] | 355 |
| N-O | CC([O])CO + O=[N+][O-] | 172 |

### CC(F)O[N+](=O)[O-]

| bond | radicals formed | bond dissociation enthalpy (kJ/mol) |
| --- | --- | --- |
| C-H | [CH2]C(F)O[N+](=O)[O-] + hydrogen atom, [H] | 438 |
| C-O | C[CH]F + [O][N+](=O)[O-] | 369 |
| N-O | CC([O])F + O=[N+][O-] | 155 |

### CC(O[N+](=O)[O-])B(O)O

| bond | radicals formed | bond dissociation enthalpy (kJ/mol) |
| --- | --- | --- |
| B-O | CC([B]O)O[N+](=O)[O-] + hydroxyl radical, [OH] | 623 |
| O-H | CC(O[N+](=O)[O-])B([O])O + hydrogen atom, [H] | 481 |
| C-H | [CH2]C(O[N+](=O)[O-])B(O)O + hydrogen atom, [H] | 425 |
| C-H | C[C](O[N+](=O)[O-])B(O)O + hydrogen atom, [H] | 382 |
| C-C | methyl radical, [CH3] + O=[N+]([O-])O[CH]B(O)O | 337 |
| C-O | C[CH]B(O)O + [O][N+](=O)[O-] | 317 |
| N-O | CC([O])B(O)O + O=[N+][O-] | 153 |

### CC(O[N+](=O)[O-])C(F)F

| bond | radicals formed | bond dissociation enthalpy (kJ/mol) |
| --- | --- | --- |
| C-F | CC([CH]F)O[N+](=O)[O-] + fluorine atom, [F] | 498 |
| C-H | [CH2]C(O[N+](=O)[O-])C(F)F + hydrogen atom, [H] | 436 |
| C-H | CC(O[N+](=O)[O-])[C](F)F + hydrogen atom, [H] | 429 |
| C-O | C[CH]C(F)F + [O][N+](=O)[O-] | 340 |
| N-O | CC([O])C(F)F + O=[N+][O-] | 170 |

### CC(O[N+](=O)[O-])[N+](=O)[O-]

| bond | radicals formed | bond dissociation enthalpy (kJ/mol) |
| --- | --- | --- |
| C-H | [CH2]C(O[N+](=O)[O-])[N+](=O)[O-] + hydrogen atom, [H] | 436 |
| C-O | C[CH][N+](=O)[O-] + [O][N+](=O)[O-] | 323 |
| N-O | CC([O])[N+](=O)[O-] + O=[N+][O-] | 161 |